Effects of one substituent, calculated (isolated molecules, 298.15 K, from a machine-learned potential, ±2 kJ/mol)

Bond dissociation enthalpy

substituent      molecule                      product                                 bond dissociation enthalpy (kJ/mol)
methylsulfonyl   CC(=O)c1cccc(S(C)(=O)=O)c1    [CH2]C(=O)c1cccc(S(C)(=O)=O)c1 + [H]    403.7
dimethylamino    CC(=O)c1cccc(N(C)C)c1         [CH2]C(=O)c1cccc(N(C)C)c1 + [H]         403.9
formyl           CC(=O)c1cccc(C=O)c1           [CH2]C(=O)c1cccc(C=O)c1 + [H]           404.0
amino            CC(=O)c1cccc(N)c1             [CH2]C(=O)c1cccc(N)c1 + [H]             404.0
acetoxy          CC(=O)Oc1cccc(C(C)=O)c1       [CH2]C(=O)c1cccc(OC(C)=O)c1 + [H]       404.0
methoxycarbonyl  COC(=O)c1cccc(C(C)=O)c1       [CH2]C(=O)c1cccc(C(=O)OC)c1 + [H]       404.1
hydroxymethyl    CC(=O)c1cccc(CO)c1            [CH2]C(=O)c1cccc(CO)c1 + [H]            404.1
phenyl           CC(=O)c1cccc(-c2ccccc2)c1     [CH2]C(=O)c1cccc(-c2ccccc2)c1 + [H]     404.2
nitro            CC(=O)c1cccc([N+](=O)[O-])c1  [CH2]C(=O)c1cccc([N+](=O)[O-])c1 + [H]  404.2
acetamido        CC(=O)Nc1cccc(C(C)=O)c1       [CH2]C(=O)c1cccc(NC(C)=O)c1 + [H]       404.2
mercapto         CC(=O)c1cccc(S)c1             [CH2]C(=O)c1cccc(S)c1 + [H]             404.3
methylthio       CSc1cccc(C(C)=O)c1            [CH2]C(=O)c1cccc(SC)c1 + [H]            404.3
hydroxy          CC(=O)c1cccc(O)c1             [CH2]C(=O)c1cccc(O)c1 + [H]             404.3
benzyl           CC(=O)c1cccc(Cc2ccccc2)c1     [CH2]C(=O)c1cccc(Cc2ccccc2)c1 + [H]     404.3
vinyl            C=Cc1cccc(C(C)=O)c1           [CH2]C(=O)c1cccc(C=C)c1 + [H]           404.3
cyclopropyl      CC(=O)c1cccc(C2CC2)c1         [CH2]C(=O)c1cccc(C2CC2)c1 + [H]         404.4
isopropyl        CC(=O)c1cccc(C(C)C)c1         [CH2]C(=O)c1cccc(C(C)C)c1 + [H]         404.4
cyano            CC(=O)c1cccc(C#N)c1           [CH2]C(=O)c1cccc(C#N)c1 + [H]           404.4
carbamoyl        CC(=O)c1cccc(C(N)=O)c1        [CH2]C(=O)c1cccc(C(N)=O)c1 + [H]        404.4
ethynyl          C#Cc1cccc(C(C)=O)c1           C#Cc1cccc(C([CH2])=O)c1 + [H]           404.4
methoxy          COc1cccc(C(C)=O)c1            [CH2]C(=O)c1cccc(OC)c1 + [H]            404.4
ethyl            CCc1cccc(C(C)=O)c1            [CH2]C(=O)c1cccc(CC)c1 + [H]            404.5
chloro           CC(=O)c1cccc(Cl)c1            [CH2]C(=O)c1cccc(Cl)c1 + [H]            404.5
fluoro           CC(=O)c1cccc(F)c1             [CH2]C(=O)c1cccc(F)c1 + [H]             404.5
acetyl           CC(=O)c1cccc(C(C)=O)c1        [CH2]C(=O)c1cccc(C(C)=O)c1 + [H]        404.5
trifluoromethyl  CC(=O)c1cccc(C(F)(F)F)c1      [CH2]C(=O)c1cccc(C(F)(F)F)c1 + [H]      404.5
bromo            CC(=O)c1cccc(Br)c1            [CH2]C(=O)c1cccc(Br)c1 + [H]            404.6
aminomethyl      CC(=O)c1cccc(CN)c1            [CH2]C(=O)c1cccc(CN)c1 + [H]            404.7
carboxy          CC(=O)c1cccc(C(=O)O)c1        [CH2]C(=O)c1cccc(C(=O)O)c1 + [H]        405.0
methyl           CC(=O)c1cccc(C)c1             [CH2]C(=O)c1cccc(C)c1 + [H]             405.1
tert-butyl       CC(=O)c1cccc(C(C)(C)C)c1      [CH2]C(=O)c1cccc(C(C)(C)C)c1 + [H]      405.4

substituent  molecule             product                      bond dissociation enthalpy (kJ/mol)
H            CCC(Cl)C(F)F         CC[C](Cl)C(F)F + [H]         406.3
methylthio   CSCCC(Cl)C(F)F       CSCC[C](Cl)C(F)F + [H]       406.5
amino        NCCC(Cl)C(F)F        NCC[C](Cl)C(F)F + [H]        407.7
ethynyl      C#CCCC(Cl)C(F)F      C#CCC[C](Cl)C(F)F + [H]      409.6
2-thienyl    FC(F)C(Cl)CCc1cccs1  FC(F)[C](Cl)CCc1cccs1 + [H]  410.3
fluoro       FCCC(Cl)C(F)F        FCC[C](Cl)C(F)F + [H]        410.9

Deprotonation enthalpy

substituent      molecule                        product                            deprotonation enthalpy (kJ/mol)
carboxy          CC(NC(=O)c1ccccc1)C(=O)O        CC([N-]C(=O)c1ccccc1)C(=O)O        1394.4
methylsulfonyl   CC(NC(=O)c1ccccc1)S(C)(=O)=O    CC([N-]C(=O)c1ccccc1)S(C)(=O)=O    1408.4
cyano            CC(C#N)NC(=O)c1ccccc1           CC(C#N)[N-]C(=O)c1ccccc1           1415.4
nitro            CC(NC(=O)c1ccccc1)[N+](=O)[O-]  CC([N-]C(=O)c1ccccc1)[N+](=O)[O-]  1418.0
carbamoyl        CC(NC(=O)c1ccccc1)C(N)=O        CC([N-]C(=O)c1ccccc1)C(N)=O        1426.6
trifluoromethyl  CC(NC(=O)c1ccccc1)C(F)(F)F      CC([N-]C(=O)c1ccccc1)C(F)(F)F      1429.0
chloro           CC(Cl)NC(=O)c1ccccc1            CC(Cl)[N-]C(=O)c1ccccc1            1430.0
hydroxymethyl    CC(CO)NC(=O)c1ccccc1            CC(CO)[N-]C(=O)c1ccccc1            1436.4
acetamido        CC(=O)NC(C)NC(=O)c1ccccc1       CC(=O)NC(C)[N-]C(=O)c1ccccc1       1439.5
mercapto         CC(S)NC(=O)c1ccccc1             CC(S)[N-]C(=O)c1ccccc1             1439.6
formyl           CC(C=O)NC(=O)c1ccccc1           CC(C=O)[N-]C(=O)c1ccccc1           1443.0
fluoro           CC(F)NC(=O)c1ccccc1             CC(F)[N-]C(=O)c1ccccc1             1444.0
acetyl           CC(=O)C(C)NC(=O)c1ccccc1        CC(=O)C(C)[N-]C(=O)c1ccccc1        1445.1
acetoxy          CC(=O)OC(C)NC(=O)c1ccccc1       CC(=O)OC(C)[N-]C(=O)c1ccccc1       1445.7
hydroxy          CC(O)NC(=O)c1ccccc1             CC(O)[N-]C(=O)c1ccccc1             1447.4
methylthio       CSC(C)NC(=O)c1ccccc1            CSC(C)[N-]C(=O)c1ccccc1            1448.0
phenyl           CC(NC(=O)c1ccccc1)c1ccccc1      CC([N-]C(=O)c1ccccc1)c1ccccc1      1453.0
ethynyl          C#CC(C)NC(=O)c1ccccc1           C#CC(C)[N-]C(=O)c1ccccc1           1454.4
methoxy          COC(C)NC(=O)c1ccccc1            COC(C)[N-]C(=O)c1ccccc1            1458.4
benzyl           CC(Cc1ccccc1)NC(=O)c1ccccc1     CC(Cc1ccccc1)[N-]C(=O)c1ccccc1     1459.9
amino            CC(N)NC(=O)c1ccccc1             CC(N)[N-]C(=O)c1ccccc1             1460.5
methoxycarbonyl  COC(=O)C(C)NC(=O)c1ccccc1       COC(=O)C(C)[N-]C(=O)c1ccccc1       1461.7
aminomethyl      CC(CN)NC(=O)c1ccccc1            CC(CN)[N-]C(=O)c1ccccc1            1461.8
dimethylamino    CC(NC(=O)c1ccccc1)N(C)C         CC([N-]C(=O)c1ccccc1)N(C)C         1462.1
vinyl            C=CC(C)NC(=O)c1ccccc1           C=CC(C)[N-]C(=O)c1ccccc1           1463.5
tert-butyl       CC(NC(=O)c1ccccc1)C(C)(C)C      CC([N-]C(=O)c1ccccc1)C(C)(C)C      1464.5
cyclopropyl      CC(NC(=O)c1ccccc1)C1CC1         CC([N-]C(=O)c1ccccc1)C1CC1         1466.0
isopropyl        CC(C)C(C)NC(=O)c1ccccc1         CC(C)C(C)[N-]C(=O)c1ccccc1         1467.5
ethyl            CCC(C)NC(=O)c1ccccc1            CCC(C)[N-]C(=O)c1ccccc1            1469.2
methyl           CC(C)NC(=O)c1ccccc1             CC(C)[N-]C(=O)c1ccccc1             1473.3
H                CCNC(=O)c1ccccc1                CC[N-]C(=O)c1ccccc1                1477.3